**Electron affinities of radicals, calculated (isolated molecules, 298.15 K, ±1.9 kJ/mol)**

radical,anion,electron affinity (kJ/mol)
COc1nnc([S])[nH]1,COc1nnc([S-])[nH]1,254.4
COC1=NN=C(S)[N]1,COc1nnc(S)[n-]1,280.8
COC1=NN=C[N]1,COc1nnc[n-]1,286.9
COc1nncc(N=Cn2ccc(Br)n2)c1C(O)(Cl)S([NH])(=O)=O,COc1nncc(N=Cn2ccc(Br)n2)c1C(O)(Cl)S([NH-])(=O)=O,411.0